Geometry, computed (gas phase, Å, at the energy minimum):

O=C(O)[C@@]12CCO[C@]1(CO)CSCN2, C8H13NO4S:

27
O=C(O)[C@@]12CCO[C@]1(CO)CSCN2
H 0.236 1.685 -1.845
C -1.815 1.789 0.110
H -1.272 0.711 1.734
O 1.407 0.562 1.058
C -0.041 -1.315 1.238
H 2.715 0.158 -1.068
O -2.533 -1.162 -0.877
C 0.803 0.400 -0.216
H -2.130 1.586 -0.915
C -1.207 -1.128 -0.972
H 1.404 -0.242 -2.192
H 2.057 -1.259 1.803
O -0.619 -1.728 -1.838
O 1.974 -1.707 -0.856
C 1.184 -0.609 1.841
H -2.631 2.289 0.626
C -0.523 -0.336 0.150
H -0.838 -1.484 1.960
H 1.247 -2.177 -1.281
H 1.619 2.250 -0.905
C 0.636 1.787 -0.834
S -0.412 2.918 0.090
H 0.243 -2.266 0.801
C 1.755 -0.350 -1.165
H -2.740 -0.618 -0.088
H 1.022 -0.281 2.866
N -1.540 0.526 0.776

Rotational constants (GHz): 0.832, 0.650, 0.518

CC(C)(C=O)CS, C5H10OS:

17
CC(C)(C=O)CS
C 0.236 -0.662 1.392
H 0.022 -0.960 -2.046
H -0.616 2.852 0.299
H -0.582 -1.349 1.608
H -1.254 0.991 -1.280
C 0.160 -1.302 -1.021
H 2.270 0.298 -0.057
H 1.173 -1.208 1.508
S -1.512 2.032 0.857
O 1.254 1.809 -0.905
H 0.207 0.145 2.121
C 1.297 0.739 -0.349
C 0.099 -0.130 -0.032
C -1.204 0.633 -0.254
H -2.042 -0.047 -0.097
H 1.119 -1.819 -0.957
H -0.625 -2.021 -0.786

Rotational constants (GHz): 2.764, 1.699, 1.375